## Reaction enthalpies from bond strengths (computed, isolated molecules, 298.15 K, bond dissociation enthalpies in kJ/mol, ±2 kJ/mol)

CSCCc1cccc(Br)c1 + [H][H] -> CSCCc1ccccc1 + Br: ΔH -55.9 kJ/mol
  broken: C-Br in CSCCc1cccc(Br)c1 344.2, H-H in [H][H] 435.4
  formed: C-H in CSCCc1ccccc1 470.8, Br-H in Br 364.7

C#CCNC(=O)Nc1ccc(F)cc1 + CCl -> C + C#CC(Cl)NC(=O)Nc1ccc(F)cc1: ΔH -18.5 kJ/mol
  broken: H-C in C#CCNC(=O)Nc1ccc(F)cc1 343.6, C-Cl in CCl 349.7
  formed: H-C in C 438.0, C-Cl in C#CC(Cl)NC(=O)Nc1ccc(F)cc1 273.8